Effects of one substituent, computed (isolated molecules, 298.15 K, ±2 kJ/mol)

**Bond dissociation enthalpy**

{"substituent": "dimethylamino", "molecule": "CN(C)c1cc(CO)n[nH]1", "product": "CN(C)C1=CC(CO)=N[N]1 + [H]", "bond_dissociation_enthalpy_kj_per_mol": 362.8}
{"substituent": "acetamido", "molecule": "CC(=O)Nc1cc(CO)n[nH]1", "product": "CC(=O)NC1=CC(CO)=N[N]1 + [H]", "bond_dissociation_enthalpy_kj_per_mol": 406.1}
{"substituent": "phenyl", "molecule": "OCc1cc(-c2ccccc2)[nH]n1", "product": "OCC1=N[N]C(c2ccccc2)=C1 + [H]", "bond_dissociation_enthalpy_kj_per_mol": 415.8}
{"substituent": "carbamoyl", "molecule": "NC(=O)c1cc(CO)n[nH]1", "product": "NC(=O)C1=CC(CO)=N[N]1 + [H]", "bond_dissociation_enthalpy_kj_per_mol": 443.7}
{"substituent": "methoxycarbonyl", "molecule": "COC(=O)c1cc(CO)n[nH]1", "product": "COC(=O)C1=CC(CO)=N[N]1 + [H]", "bond_dissociation_enthalpy_kj_per_mol": 460.8}

{"substituent": "bromo", "molecule": "CS(=O)(=O)COCBr", "product": "[CH2]S(C)(=O)=O + [O]CBr", "bond_dissociation_enthalpy_kj_per_mol": 360.0}
{"substituent": "methoxy", "molecule": "COCOCS(C)(=O)=O", "product": "COC[O] + [CH2]S(C)(=O)=O", "bond_dissociation_enthalpy_kj_per_mol": 361.4}
{"substituent": "methyl", "molecule": "CCOCS(C)(=O)=O", "product": "CC[O] + [CH2]S(C)(=O)=O", "bond_dissociation_enthalpy_kj_per_mol": 365.1}
{"substituent": "4-cyanophenyl", "molecule": "CS(=O)(=O)COCc1ccc(C#N)cc1", "product": "[CH2]S(C)(=O)=O + N#Cc1ccc(C[O])cc1", "bond_dissociation_enthalpy_kj_per_mol": 365.7}
{"substituent": "phenyl", "molecule": "CS(=O)(=O)COCc1ccccc1", "product": "[CH2]S(C)(=O)=O + [O]Cc1ccccc1", "bond_dissociation_enthalpy_kj_per_mol": 367.8}

**Deprotonation enthalpy**

{"substituent": "formyl", "molecule": "CC(=O)OCNCC=O", "product": "CC(=O)OCN[CH-]C=O", "deprotonation_enthalpy_kj_per_mol": 1489.6}
{"substituent": "methylsulfonyl", "molecule": "CC(=O)OCNCS(C)(=O)=O", "product": "CC(=O)OCN[CH-]S(C)(=O)=O", "deprotonation_enthalpy_kj_per_mol": 1517.5}
{"substituent": "carboxy", "molecule": "CC(=O)OCNCC(=O)O", "product": "CC(=O)OCN[CH-]C(=O)O", "deprotonation_enthalpy_kj_per_mol": 1521.6}
{"substituent": "methoxycarbonyl", "molecule": "COC(=O)CNCOC(C)=O", "product": "COC(=O)[CH-]NCOC(C)=O", "deprotonation_enthalpy_kj_per_mol": 1530.6}
{"substituent": "carbamoyl", "molecule": "CC(=O)OCNCC(N)=O", "product": "CC(=O)OCN[CH-]C(N)=O", "deprotonation_enthalpy_kj_per_mol": 1551.7}